Reaction enthalpies from bond strengths (calculated, gas phase, 298.15 K, bond dissociation enthalpies in kJ/mol, from a machine-learned potential, ±2 kJ/mol):

CC(C)(C)c1cnco1 + CCl (chloromethane) -> C (methane) + CC(C)(CCl)c1cnco1: ΔH -16 kJ/mol
  broken: H-C in CC(C)(C)c1cnco1 431, C-Cl in CCl (chloromethane) 350
  formed: H-C in C (methane) 438, C-Cl in CC(C)(CCl)c1cnco1 359